## Computed enthalpies of isomers of C10H10N2O (isolated molecules, 298.15 K, ±0.6 kcal/mol)

isomer	relative enthalpy (kcal/mol)
CCOc1cnc2ccccc2n1	0.0
NCc1coc(-c2ccccc2)n1	6.2
OCc1cc(-c2ccccc2)[nH]n1	12.1
C=Cc1nc2ccc(OC)cc2[nH]1	12.5
C=Cc1cc(C(=C)N)cc(C=O)n1	24.8
CO[C@H]1N[C@@H]1c1ccc(C#N)cc1	39.7